Bond dissociation enthalpy by substituent, computed (isolated molecules, 298.15 K, ±0.4 kcal/mol)

substituent: molecule, product, bond dissociation enthalpy (kcal/mol)
acetyl: CC(=O)c1cocc1C=O, CC(=O)c1[c]occ1C=O + [H], 119.7
formyl: O=Cc1cocc1C=O, O=Cc1[c]occ1C=O + [H], 120.2
H: O=Cc1ccoc1, O=Cc1c[c]oc1 + [H], 120.4
acetoxy: CC(=O)Oc1cocc1C=O, CC(=O)Oc1[c]occ1C=O + [H], 121.5
nitro: O=Cc1cocc1[N+](=O)[O-], O=Cc1co[c]c1[N+](=O)[O-] + [H], 122.7

dimethylamino: CN(C)N1CCCC1, CN(C)N1[CH]CCC1 + [H], 90.5
acetyl: CC(=O)N1CCCC1, CC(=O)N1[CH]CCC1 + [H], 90.7
methyl: CN1CCCC1, CN1[CH]CCC1 + [H], 90.9
hydroxy: ON1CCCC1, ON1[CH]CCC1 + [H], 93.2
methoxy: CON1CCCC1, CON1[CH]CCC1 + [H], 93.3

formyl: NCNC(=O)OCC=O, NCNC(=O)O[CH]C=O + [H], 89.4
carbamoyl: NCNC(=O)OCC(N)=O, NCNC(=O)O[CH]C(N)=O + [H], 92.2
methoxycarbonyl: COC(=O)COC(=O)NCN, COC(=O)[CH]OC(=O)NCN + [H], 92.9
cyclopropyl: NCNC(=O)OCC1CC1, NCNC(=O)O[CH]C1CC1 + [H], 97.2
hydroxymethyl: NCNC(=O)OCCO, NCNC(=O)O[CH]CO + [H], 98.6